## Calculated proton affinities (isolated molecules, 298.15 K, from a machine-learned potential, ±2 kJ/mol)

### O=P(O)(O)Oc1ccccn1 (2-phosphonooxypyridine)

ion formed: atom, proton affinity (kJ/mol)
O=P(O)(O)Oc1cccc[nH+]1: N, 924.2
O=P(O)(O)[OH+]c1ccccn1: O, 733.2

### O=P(O)(O)Oc1ncccc1C1CC1

O=P(O)(O)Oc1[nH+]cccc1C1CC1: N, 936.9
O=P(O)(O)[OH+]c1ncccc1C1CC1: O, 764.0

### O=P(O)(O)c1ncccc1F

O=P(O)(O)c1[nH+]cccc1F: N, 911.5
OP(O)(=[OH+])c1ncccc1F: O, 877.9

### O=P(O)(O)c1ncccc1S

O=P(O)(O)c1[nH+]cccc1S: N, 915.5
OP(O)(=[OH+])c1ncccc1S: O, 875.8

### O=S(=O)(O)Oc1ccccn1 (2-sulfooxypyridine)

O=S(=O)(O)Oc1cccc[nH+]1: N, 872.5
O=S(=O)(O)[OH+]c1ccccn1: O, 687.0

### O=S(=O)(O)Oc1ncccc1Cl

O=S(=O)(O)Oc1[nH+]cccc1Cl: N, 860.5
O=S(=O)(O)[OH+]c1ncccc1Cl: O, 689.7

### O=[N+]([O-])Nc1ncccc1Cl

O=[N+]([O-])Nc1[nH+]cccc1Cl: N, 898.8